Computed reaction enthalpies from bond strengths (isolated molecules, 298.15 K, bond dissociation enthalpies in kJ/mol, ±2 kJ/mol)

CC(CC1CC1)OC(=O)CP(C)C + hydrogen sulfide, S → CP(C)CS + CC(CC1CC1)OC=O
Broken: C-C in CC(CC1CC1)OC(=O)CP(C)C 371, S-H in hydrogen sulfide, S 380
Formed: C-S in CP(C)CS 293, C-H in CC(CC1CC1)OC=O 411
ΔH = 751 - 704 = 47 kJ/mol

CC(CCC#N)OC(=O)CS + bromine, BrBr → CC(Br)OC(=O)CS + N#CCCBr
Broken: C-C in CC(CCC#N)OC(=O)CS 380, Br-Br in bromine, BrBr 192
Formed: C-Br in CC(Br)OC(=O)CS 287, C-Br in N#CCCBr 294
ΔH = 572 - 581 = -9 kJ/mol